Bonds broken and formed, calculated (gas phase, 298.15 K, bond dissociation enthalpies in kJ/mol, ±2 kJ/mol)

CC(C)(C)CNCBr + hydrogen sulfide (S) -> methanethiol (CS) + CC(C)CNCBr: ΔH 29.4 kJ/mol
  broken: C-C in CC(C)(C)CNCBr 366.4, S-H in hydrogen sulfide (S) 380.5
  formed: C-S in methanethiol (CS) 311.1, C-H in CC(C)CNCBr 406.4

NCc1ncc[nH]1 + hydrogen sulfide (S) -> NCS + imidazole (c1c[nH]cn1): ΔH 36.0 kJ/mol
  broken: C-C in NCc1ncc[nH]1 433.3, S-H in hydrogen sulfide (S) 380.5
  formed: C-S in NCS 288.9, C-H in imidazole (c1c[nH]cn1) 488.9

[N-]=[N+]=NCCCN + hydrogen ([H][H]) -> CCN=[N+]=[N-] + methylamine (CN): ΔH -31.3 kJ/mol
  broken: C-C in [N-]=[N+]=NCCCN 351.0, H-H in hydrogen ([H][H]) 435.4
  formed: C-H in CCN=[N+]=[N-] 429.9, C-H in methylamine (CN) 387.8

C=CC(=O)CC(C)=O + water (O) -> CC(=O)CC(=O)O + ethylene (C=C): ΔH -19.1 kJ/mol
  broken: C-C in C=CC(=O)CC(C)=O 403.4, O-H in water (O) 496.4
  formed: C-O in CC(=O)CC(=O)O 456.8, C-H in ethylene (C=C) 462.1